# Computed conformers (isolated molecules, atoms numbered as in the SMILES, hydrogens last, machine-learned potential, ±0.1 kcal/mol)

## CS[C@H]1CO[C@H](N(C)C)c2cccnc21

| conformer | shape | energy above the lowest (kcal/mol) |
| --- | --- | --- |
| 1 | C1-S2-C3-C4 153°; O5-C6-N7-C8 -59° | 0.00 |
| 2 | C1-S2-C3-C4 -78°; O5-C6-N7-C8 -59° | 0.49 |
| 3 | C1-S2-C3-C4 168°; O5-C6-N7-C8 -62° | 0.56 |
| 4 | C1-S2-C3-C4 58°; O5-C6-N7-C8 -59° | 1.40 |

## CS[C@@H]1CO[C@H](/N=C/[C@H]2CCCN[C@H]2NC(C)=O)OC1

| conformer | shape | energy above the lowest (kcal/mol) |
| --- | --- | --- |
| 1 | C1-S2-C3-C4 -79°; O5-C6-N7-C8 117°; N7-C8-C9-C10 -33°; N13-C14-N15-C16 -63°; C14-N15-C16-C17 -173°; hydrogen bond N13-H···O18 2.26 Å | 0.00 |
| 2 | C1-S2-C3-C4 -165°; O5-C6-N7-C8 126°; N7-C8-C9-C10 -17°; N13-C14-N15-C16 -146°; C14-N15-C16-C17 -175° | 0.70 |
| 3 | C1-S2-C3-C4 -81°; O5-C6-N7-C8 122°; N7-C8-C9-C10 -13°; N13-C14-N15-C16 -143°; C14-N15-C16-C17 -167° | 0.89 |
| 4 | C1-S2-C3-C4 -77°; O5-C6-N7-C8 -157°; N7-C8-C9-C10 112°; N13-C14-N15-C16 -137°; C14-N15-C16-C17 178° | 3.39 |
| 5 | C1-S2-C3-C4 53°; O5-C6-N7-C8 97°; N7-C8-C9-C10 96°; N13-C14-N15-C16 -144°; C14-N15-C16-C17 171° | 4.38 |

## CS[C@@H]1CO[C@H](/N=C\[C@H]2CCCN[C@@H]2NC(C)=O)OC1

| conformer | shape | energy above the lowest (kcal/mol) |
| --- | --- | --- |
| 1 | C1-S2-C3-C4 -80°; O5-C6-N7-C8 165°; N7-C8-C9-C10 105°; N13-C14-N15-C16 138°; C14-N15-C16-C17 176°; S2 on C3 equatorial; N7 on C6 axial; C8 on C9 equatorial; N15 on C14 equatorial | 0.00 |
| 2 | C1-S2-C3-C4 -81°; O5-C6-N7-C8 135°; N7-C8-C9-C10 72°; N13-C14-N15-C16 163°; C14-N15-C16-C17 -170°; S2 on C3 equatorial; N7 on C6 axial; C8 on C9 axial; N15 on C14 axial | 4.22 |
| 3 | C1-S2-C3-C4 64°; O5-C6-N7-C8 166°; N7-C8-C9-C10 148°; N13-C14-N15-C16 161°; C14-N15-C16-C17 -174°; S2 on C3 axial; N7 on C6 equatorial; C8 on C9 axial; N15 on C14 axial | 4.27 |
| 4 | C1-S2-C3-C4 71°; O5-C6-N7-C8 74°; N7-C8-C9-C10 90°; N13-C14-N15-C16 62°; C14-N15-C16-C17 -179° | 5.19 |
| 5 | C1-S2-C3-C4 -162°; O5-C6-N7-C8 167°; N7-C8-C9-C10 147°; N13-C14-N15-C16 160°; C14-N15-C16-C17 -171°; S2 on C3 axial; N7 on C6 equatorial; C8 on C9 axial; N15 on C14 axial | 5.77 |